**Electron affinities of radicals, calculated (isolated molecules, 298.15 K, machine-learned potential, ±0.02 eV)**

radical: anion, electron affinity (eV)
[CH2]C(=O)OCC(O)OC: [CH2-]C(=O)OCC(O)OC, 2.293
COC([O])COC(C)=O: COC([O-])COC(C)=O, 2.670
COC([O])Cc1ccncc1: COC([O-])Cc1ccncc1, 2.829
COC([O])Cc1ccc([N+](=O)[O-])cc1: COC([O-])Cc1ccc([N+](=O)[O-])cc1, 3.021
COC([O])C[N+](=O)[O-]: COC([O-])C[N+](=O)[O-], 3.144